Molecules in contact (computed, isolated molecules, best geometry found, against the relaxed molecules far apart, ±0.1 kcal/mol)

{"pair": "C#CCC=C=O with S", "energy_gained_on_contact_kcal_per_mol": 3.7}
{"pair": "CC(=S)Cl with CN", "energy_gained_on_contact_kcal_per_mol": 4.2}
{"pair": "CC/C(O)=C/Br with ClC(Cl)Cl", "energy_gained_on_contact_kcal_per_mol": 4.8}
{"pair": "O=C(CO)CS with FC(F)F", "energy_gained_on_contact_kcal_per_mol": 5.2}
{"pair": "ClCC(Br)CCl with NC=O", "energy_gained_on_contact_kcal_per_mol": 5.4}
{"pair": "C=C[C@@H](O)Br with CBr", "energy_gained_on_contact_kcal_per_mol": 5.9}
{"pair": "CC(N)(N)C#N with CNC(C)=O", "energy_gained_on_contact_kcal_per_mol": 12.6}
{"pair": "c1cc[nH+]cc1 with OC=O", "energy_gained_on_contact_kcal_per_mol": 16.8}